Bonds broken and formed, computed (isolated molecules, 298.15 K, bond dissociation enthalpies in kcal/mol, from a machine-learned potential, ±0.5 kcal/mol)

CC(=O)NCOC(C)=S + chloromethane (CCl) → methane (C) + CC(=O)NCOC(=S)CCl: ΔH 0.6 kcal/mol
  broken: H-C in CC(=O)NCOC(C)=S 91.6, C-Cl in chloromethane (CCl) 83.6
  formed: H-C in methane (C) 104.7, C-Cl in CC(=O)NCOC(=S)CCl 69.9

C=Cc1cc(C(N)=O)[nH]n1 + chloromethane (CCl) → C=Cc1cc(C(C)=O)[nH]n1 + NCl: ΔH 35.2 kcal/mol
  broken: C-N in C=Cc1cc(C(N)=O)[nH]n1 101.0, C-Cl in chloromethane (CCl) 83.6
  formed: C-C in C=Cc1cc(C(C)=O)[nH]n1 88.1, N-Cl in NCl 61.3

O=NOCC(=O)CS + chloromethane (CCl) → methanethiol (CS) + O=NOCC(=O)CCl: ΔH 1.8 kcal/mol
  broken: S-C in O=NOCC(=O)CS 67.1, C-Cl in chloromethane (CCl) 83.6
  formed: S-C in methanethiol (CS) 74.4, C-Cl in O=NOCC(=O)CCl 74.5